Calculated proton affinities of CC(=O)OC1CC(F)CO1 (gas phase, 298.15 K, ±0.5 kcal/mol)

{"ion_formed": "CC(=[OH+])OC1CC(F)CO1", "atom": "O", "proton_affinity_kcal_per_mol": 206.2}
{"ion_formed": "CC(=O)[OH+]C1CC(F)CO1", "atom": "O", "proton_affinity_kcal_per_mol": 189.2}